**Computed isomers of C9H10N4O7S (isolated molecules, 298.15 K, machine-learned potential, ±0.3 kcal/mol)**

| isomer | enthalpy above the lowest of these (kcal/mol) |
| --- | --- |
| NC/C(=N/O)NC(=O)c1c(O)sc(C(=O)O)c1/C(O)=N/O | 0.0 |
| NC/C(=N/O)NC(=O)c1c(O)sc(C(=O)O)c1/C(O)=N\O | 4.1 |
| NC/C(=N\O)NC(=O)c1c(O)sc(C(=O)O)c1/C(O)=N/O | 4.4 |
| NC/C(=N\O)NC(=O)c1c(O)sc(C(=O)O)c1/C(O)=N\O | 8.9 |